Conformers (computed, isolated molecules, atoms numbered as in the SMILES, hydrogens last, machine-learned potential, ±0.4 kJ/mol)

**C=CCCC(=O)O[C@@H](Cl)C=C**

conformer,shape,ΔE (kJ/mol)
1,C1-C2-C3-C4 115°; C2-C3-C4-C5 67°; C3-C4-C5-O6 17°; C4-C5-O7-C8 -175°; C5-O7-C8-Cl9 85°,0.0
2,C1-C2-C3-C4 113°; C2-C3-C4-C5 -58°; C3-C4-C5-O6 126°; C4-C5-O7-C8 179°; C5-O7-C8-Cl9 88°,0.8
3,C1-C2-C3-C4 0°; C2-C3-C4-C5 180°; C3-C4-C5-O6 4°; C4-C5-O7-C8 -177°; C5-O7-C8-Cl9 84°,1.1
4,C1-C2-C3-C4 -114°; C2-C3-C4-C5 62°; C3-C4-C5-O6 -114°; C4-C5-O7-C8 -178°; C5-O7-C8-Cl9 89°,1.7
5,C1-C2-C3-C4 0°; C2-C3-C4-C5 -180°; C3-C4-C5-O6 3°; C4-C5-O7-C8 -177°; C5-O7-C8-Cl9 84°,1.8

**OCc1cnc2nn[nH]c2n1**

conformer,shape,ΔE (kJ/mol)
1,H12-O1-C2-C3 0°; O1-C2-C3-C4 -180°; hydrogen bond O1-H···N11 2.03 Å,0.0
2,H12-O1-C2-C3 179°; O1-C2-C3-C4 -1°,5.7

**CS[C@@H]1CC[C@@H](C#Cc2ncnn2C)[C@@H]1C(=O)Oc1ccccc1**

conformer,shape,ΔE (kJ/mol)
1,C1-S2-C3-C4 -168°; C6-C15-C16-O17 -36°; C15-C16-O18-C19 174°; C16-O18-C19-C20 119°,0.0
2,C1-S2-C3-C4 -79°; C6-C15-C16-O17 -1°; C15-C16-O18-C19 175°; C16-O18-C19-C20 -68°,0.2
3,C1-S2-C3-C4 -77°; C6-C15-C16-O17 -1°; C15-C16-O18-C19 174°; C16-O18-C19-C20 -67°,0.3
4,C1-S2-C3-C4 -173°; C6-C15-C16-O17 136°; C15-C16-O18-C19 -174°; C16-O18-C19-C20 -115°,2.6
5,C1-S2-C3-C4 -172°; C6-C15-C16-O17 137°; C15-C16-O18-C19 -174°; C16-O18-C19-C20 94°,3.2

**CS[C@@H]1CC[C@@H](C#Cc2ncnn2C)[C@H]1C(=O)Oc1ccccc1**

conformer,shape,ΔE (kJ/mol)
1,C1-S2-C3-C4 -178°; C6-C15-C16-O17 117°; C15-C16-O18-C19 167°; C16-O18-C19-C20 -111°,0.0
2,C1-S2-C3-C4 -172°; C6-C15-C16-O17 88°; C15-C16-O18-C19 168°; C16-O18-C19-C20 -45°,0.9
3,C1-S2-C3-C4 -171°; C6-C15-C16-O17 85°; C15-C16-O18-C19 168°; C16-O18-C19-C20 138°,1.2
4,C1-S2-C3-C4 -75°; C6-C15-C16-O17 114°; C15-C16-O18-C19 171°; C16-O18-C19-C20 -103°,2.7
5,C1-S2-C3-C4 -71°; C6-C15-C16-O17 70°; C15-C16-O18-C19 166°; C16-O18-C19-C20 56°,4.1